Calculated geometry (gas phase, Å, at the energy minimum):

24
C6H13NO4
C -1.842 -2.173 2.393
H 2.659 0.052 -0.753
H 0.429 2.848 0.722
H -2.832 -2.454 2.044
C 1.237 2.122 0.693
C 2.226 0.012 -1.752
O -0.959 -1.975 1.283
H 1.752 2.090 1.648
H -1.399 -2.971 2.977
H -1.756 1.303 -0.587
O 0.734 0.808 0.482
H 2.054 -1.029 -2.030
H -1.916 -1.261 2.979
C -1.351 -1.026 0.427
C 0.130 0.605 -0.766
O 1.036 0.777 -1.828
H -0.870 -1.076 -1.640
H 1.937 2.403 -0.094
N -0.885 1.585 -1.018
C -0.370 -0.846 -0.700
H 2.915 0.455 -2.465
H -1.016 1.682 -2.015
O -2.379 -0.405 0.553
H 0.465 -1.524 -0.553

Structure: COC(=O)CC(N)(OC)OC